# Conformers (computed, gas phase, atoms numbered as in the SMILES, hydrogens last, ±0.4 kJ/mol)

## C#C[C@@H](O)C(=O)C[S@@](C)=O

| conformer | shape | energy above the lowest (kJ/mol) |
| --- | --- | --- |
| 1 | C2-C3-O4-H13 170°; C2-C3-C5-O6 89°; C3-C5-C7-S8 -93°; C5-C7-S8-C9 -69°; hydrogen bond O4-H···O10 1.83 Å | 0.00 |
| 2 | C2-C3-O4-H13 48°; C2-C3-C5-O6 80°; C3-C5-C7-S8 63°; C5-C7-S8-C9 176°; hydrogen bond O4-H···O10 1.84 Å | 8.47 |
| 3 | C2-C3-O4-H13 115°; C2-C3-C5-O6 -120°; C3-C5-C7-S8 90°; C5-C7-S8-C9 -174°; hydrogen bond O4-H···O6 2.03 Å | 11.32 |

## C#C[C@@H](O)C(=O)C[S@](C)=O

| conformer | shape | energy above the lowest (kJ/mol) |
| --- | --- | --- |
| 1 | C2-C3-O4-H13 55°; C2-C3-C5-O6 61°; C3-C5-C7-S8 73°; C5-C7-S8-C9 48°; hydrogen bond O4-H···O10 1.82 Å | 0.00 |
| 2 | C2-C3-O4-H13 116°; C2-C3-C5-O6 -123°; C3-C5-C7-S8 84°; C5-C7-S8-C9 62°; hydrogen bond O4-H···O6 2.02 Å | 5.71 |
| 3 | C2-C3-O4-H13 169°; C2-C3-C5-O6 89°; C3-C5-C7-S8 -96°; C5-C7-S8-C9 159°; hydrogen bond O4-H···O10 1.81 Å | 7.39 |
| 4 | C2-C3-O4-H13 57°; C2-C3-C5-O6 129°; C3-C5-C7-S8 -74°; C5-C7-S8-C9 -176°; hydrogen bond O4-H···O10 1.83 Å | 13.33 |
| 5 | C2-C3-O4-H13 -165°; C2-C3-C5-O6 -29°; C3-C5-C7-S8 72°; C5-C7-S8-C9 48°; hydrogen bond O4-H···O10 1.78 Å | 13.98 |

## C=CCNC(=O)[C@@H](N)CC=C

| conformer | shape | energy above the lowest (kJ/mol) |
| --- | --- | --- |
| 1 | C1-C2-C3-N4 120°; C2-C3-N4-C5 109°; C3-N4-C5-O6 5°; N4-C5-C7-N8 -15°; C5-C7-N8-H19 -81° | 0.00 |
| 2 | C1-C2-C3-N4 123°; C2-C3-N4-C5 108°; C3-N4-C5-O6 2°; N4-C5-C7-N8 14°; C5-C7-N8-H19 89°; hydrogen bond N4-H···N8 2.13 Å | 0.17 |
| 3 | C1-C2-C3-N4 -112°; C2-C3-N4-C5 87°; C3-N4-C5-O6 3°; N4-C5-C7-N8 15°; C5-C7-N8-H19 -155°; hydrogen bond N4-H···N8 2.14 Å | 2.85 |
| 4 | C1-C2-C3-N4 122°; C2-C3-N4-C5 110°; C3-N4-C5-O6 1°; N4-C5-C7-N8 15°; C5-C7-N8-H19 -162°; hydrogen bond N4-H···N8 2.13 Å | 3.81 |
| 5 | C1-C2-C3-N4 122°; C2-C3-N4-C5 91°; C3-N4-C5-O6 6°; N4-C5-C7-N8 -16°; C5-C7-N8-H19 169° | 7.71 |

## CN(C)C(=N)CC(C)(C)C

| conformer | shape | energy above the lowest (kJ/mol) |
| --- | --- | --- |
| 1 | C1-N2-C4-N5 -149°; N2-C4-C6-C7 82°; C4-C6-C7-C8 -67° | 0.00 |
| 2 | C1-N2-C4-N5 -3°; N2-C4-C6-C7 76°; C4-C6-C7-C8 168° | 7.91 |

## C=Cc1cccc(C#CC)c1

| conformer | shape | energy above the lowest (kJ/mol) |
| --- | --- | --- |
| 1 | C1-C2-C3-C4 5° | 0.00 |
| 2 | C1-C2-C3-C4 -174° | 0.07 |

## NN1C=CCC1

| conformer | shape | energy above the lowest (kJ/mol) |
| --- | --- | --- |
| 1 | H7-N1-N2-C3 -159° | 0.00 |
| 2 | H7-N1-N2-C3 -85° | 4.18 |